**Computed interaction energies (gas phase, molecules kept rigid in the shapes that they have in contact, zero with the same shapes far apart, ±0.1 kcal/mol)**

**CC[SiH2]OC[SiH3] and OC=O, O···H**

distance (Å): interaction energy (kcal/mol)
1.33: -2.0
1.53: -9.3
1.73: -10.8
1.93: -10.0
2.13: -8.5
2.43: -6.2
2.73: -4.4
3.23: -2.5
3.73: -1.4
4.73: -0.5
5.73: -0.2
7.73: -0.1

**NCC(=O)F and CN(C)C, H···N**

1.76: -2.9
1.96: -5.9
2.16: -6.5
2.36: -6.2
2.56: -5.4
2.86: -4.2
3.16: -3.1
3.66: -1.9
4.16: -1.2
5.16: -0.5
6.16: -0.2
8.16: -0.1

**N#CCCCN and c1ccncc1, N···N**

2.73: -3.8
2.93: -6.6
3.13: -7.2
3.33: -6.9
3.53: -6.1
3.83: -4.8
4.13: -3.7
4.63: -2.4
5.13: -1.6
6.13: -0.8
7.13: -0.4
9.13: -0.2